# Computed geometry (gas phase, Å, at the energy minimum)

19
C5H8F3NO2
F -0.9203 1.7922 2.3926
O 1.0063 0.7458 -2.5319
H 2.2252 -1.6227 0.1900
H -1.8154 0.7079 -0.5450
C -1.0535 0.9549 0.1939
C -1.7716 1.4057 1.4351
H -0.7233 -1.0593 0.8781
F -2.5817 2.4374 1.1812
H -0.2060 -0.9961 -1.5617
C 1.4664 -1.9097 -0.5338
C -0.1429 -0.2352 0.4628
H -0.4895 1.8106 -0.1772
H 0.8930 -2.7434 -0.1334
C 0.5283 -0.7499 -0.7984
H 1.9536 -2.2352 -1.4505
H 0.6251 0.0311 1.1881
F -2.5273 0.4266 1.9538
O 2.2143 0.8611 -0.7339
N 1.3193 0.3783 -1.4099
SMILES: C[C@@H](CCC(F)(F)F)[N+](=O)[O-]

25
C11H8BrF3O2
F 0.2402 5.0124 0.6021
H -1.0478 -4.5868 -2.5051
H -0.5053 -1.1750 -1.6670
H -0.5224 -0.1685 2.8414
H -0.0111 -3.8795 -0.3305
Br 1.3752 -4.6554 -2.9344
C -0.3484 -3.7534 -2.4910
C 0.2262 2.7775 1.3442
H 0.7354 3.0167 -0.7245
C 0.4540 2.3220 0.0528
C 0.4181 4.2303 1.6706
O -0.1918 -2.1736 1.4678
H 0.4972 0.6222 -1.2381
C 0.3108 0.9690 -0.2325
F 1.6554 4.4682 2.1281
C -0.1802 -1.3967 0.5311
F -0.4318 4.6434 2.6161
C -0.2570 0.5420 2.0724
H -0.7719 -3.1985 -4.2736
O -0.6464 -2.7813 -3.4179
H -0.3076 2.2582 3.3583
C -0.1298 1.8907 2.3582
C -0.0439 0.0725 0.7744
C -0.3114 -1.8761 -0.8699
C -0.2058 -3.1802 -1.1328
SMILES: O=C(/C=C/[C@@H](O)Br)c1ccc(C(F)(F)F)cc1